One bond to hydrogen stretched or pressed, calculated positions (nm) and forces (kJ/mol/nm, ±9). Atoms in the order of the SMILES, hydrogens last

molecule,bond,relaxed length (nm),length (nm),"force on H, away from its neighbour (kJ/mol/nm)",energy above the relaxed shape (kJ/mol)
ClC/C=C\[C@@H]1C[C@@H]1Oc1ccccc1,C12–H25,0.1079,0.1295,-4042,53.2

ClC/C=C\[C@@H]1C[C@@H]1Oc1ccccc1:

{"atoms": ["Cl", "C", "C", "C", "C", "C", "C", "O", "C", "C", "C", "C", "C", "C", "H", "H", "H", "H", "H", "H", "H", "H", "H", "H", "H", "H", "H"],
 "positions": [[0.0479, -0.2666, 0.2273], [0.151, -0.3031, 0.0834], [0.196, -0.1784, 0.0158], [0.125, -0.1136, -0.0772], [-0.009, -0.1516, -0.1237], [-0.0495, -0.1214, -0.2672], [-0.1078, -0.0416, -0.1571], [-0.0664, 0.0913, -0.1511], [-0.0679, 0.1505, -0.0274], [-0.0896, 0.0816, 0.0914], [-0.0871, 0.1518, 0.2118], [-0.0637, 0.2886, 0.2141], [-0.0421, 0.3562, 0.0942], [-0.0442, 0.2878, -0.0264], [0.0904, -0.3661, 0.0192], [0.2346, -0.3609, 0.1215], [0.2911, -0.1375, 0.0471], [0.1661, -0.0228, -0.1197], [-0.0533, -0.2393, -0.0787], [-0.1123, -0.1925, -0.3185], [0.0244, -0.0713, -0.3279], [-0.2111, -0.0573, -0.1283], [-0.1057, -0.0251, 0.0918], [-0.103, 0.0979, 0.304], [-0.0614, 0.3527, 0.3266], [-0.0237, 0.4627, 0.0944], [-0.028, 0.3386, -0.1204]],
 "forces": [[-9.0, 6.0, 6.0], [37.0, -23.0, 16.0], [-4.0, -5.0, -9.0], [12.0, 22.0, 2.0], [2.0, 5.0, -10.0], [-8.0, -16.0, 10.0], [-12.0, 12.0, 15.0], [7.0, -2.0, 5.0], [-5.0, -2.0, -48.0], [9.0, 73.0, -4.0], [-3.0, 83.0, 205.0], [56.0, 1737.0, 3155.0], [24.0, 211.0, 126.0], [-7.0, -60.0, 39.0], [-3.0, -3.0, -3.0], [-25.0, 15.0, -13.0], [3.0, 0.0, 4.0], [-6.0, -9.0, -2.0], [4.0, -2.0, -4.0], [4.0, 1.0, -3.0], [0.0, 5.0, -3.0], [3.0, 0.0, -5.0], [-3.0, -13.0, 15.0], [-3.0, -13.0, 5.0], [-70.0, -2000.0, -3512.0], [-3.0, -23.0, -3.0], [2.0, 5.0, 15.0]]}